# Calculated bonds broken and formed (gas phase, 298.15 K, bond dissociation enthalpies in kcal/mol, ±0.5 kcal/mol)

CC(=O)NC=CCF + water (O) → CC(=O)NO + C=CCF; broken N-C in CC(=O)NC=CCF 111.3, O-H in water (O) 118.6; formed N-O in CC(=O)NO 70.3, C-H in C=CCF 111.7; ΔH 229.9 - 182.0 = 47.9 kcal/mol

CC(=O)NC=CS + chloromethane (CCl) → CNC=CS + acetyl chloride (CC(=O)Cl); broken N-C in CC(=O)NC=CS 75.9, C-Cl in chloromethane (CCl) 83.6; formed N-C in CNC=CS 63.2, C-Cl in acetyl chloride (CC(=O)Cl) 84.2; ΔH 159.5 - 147.4 = 12.1 kcal/mol

CC(=O)OC=CC1CC1 + hydrogen peroxide (OO) → water (O) + CC(=O)OC=C(O)C1CC1; broken H-C in CC(=O)OC=CC1CC1 110.2, O-O in hydrogen peroxide (OO) 50.1; formed H-O in water (O) 118.6, C-O in CC(=O)OC=C(O)C1CC1 109.2; ΔH 160.3 - 227.8 = -67.5 kcal/mol

CC(C)(C)C=CCC#N + chloromethane (CCl) → CC(C#N)C=CC(C)(C)C + hydrogen chloride (Cl); broken C-H in CC(C)(C)C=CCC#N 81.2, C-Cl in chloromethane (CCl) 83.6; formed C-C in CC(C#N)C=CC(C)(C)C 70.3, H-Cl in hydrogen chloride (Cl) 103.0; ΔH 164.8 - 173.3 = -8.5 kcal/mol

CC(C)(C)C=CCF + chlorine (ClCl) → chloromethane (CCl) + CC(C)(Cl)C=CCF; broken C-C in CC(C)(C)C=CCF 73.1, Cl-Cl in chlorine (ClCl) 57.8; formed C-Cl in chloromethane (CCl) 83.6, C-Cl in CC(C)(Cl)C=CCF 69.7; ΔH 130.9 - 153.3 = -22.4 kcal/mol